A distorted molecule, calculated positions (Å), relaxed positions (Å), forces (eV/Å, ±0.009) and work on the way back, half of force times distance (eV). Atoms in the order of the SMILES, hydrogens last

CCCC(=S)c1ccc(F)cc1

atom x y z x0 y0 z0 Fx Fy Fz work
C1 3.134 -1.137 1.019 3.147 -1.159 0.954 0.872 -3.081 -2.811 0.131
C2 1.719 -1.337 0.441 1.715 -1.329 0.469 -0.637 -0.721 2.819 0.038
C3 0.676 -0.765 1.513 0.707 -0.756 1.472 0.594 -0.445 -3.522 0.079
C4 -0.711 -0.957 1.000 -0.706 -0.866 0.961 3.194 6.624 -3.210 0.372
S5 -1.584 -2.099 1.428 -1.643 -2.108 1.461 -3.903 -5.059 1.855 0.169
C6 -1.132 0.106 -0.077 -1.168 0.137 -0.023 -2.811 -1.707 0.681 0.043
C7 -0.325 1.163 -0.449 -0.337 1.189 -0.434 2.578 -1.399 2.293 -0.016
C8 -0.666 2.042 -1.373 -0.765 2.128 -1.361 -4.143 2.596 -2.869 0.299
C9 -2.036 2.013 -1.890 -2.040 2.008 -1.880 3.507 -2.316 2.466 0.011
F10 -2.507 2.841 -2.702 -2.462 2.908 -2.777 -0.609 3.817 -3.069 0.229
C11 -2.884 1.031 -1.560 -2.896 0.987 -1.503 -1.401 -3.063 1.678 0.124
C12 -2.480 0.058 -0.635 -2.453 0.058 -0.578 2.213 -0.214 0.733 0.051
H13 3.374 -1.635 1.953 3.293 -1.648 1.916 -0.549 -0.003 0.197 0.019
H14 3.877 -1.608 0.261 3.854 -1.590 0.247 -1.056 0.650 1.153 0.010
H15 3.431 -0.150 1.051 3.396 -0.104 1.075 0.320 2.264 0.316 0.050
H16 1.467 -2.406 0.302 1.488 -2.386 0.326 0.325 0.457 0.131 0.010
H17 1.534 -0.867 -0.486 1.588 -0.847 -0.502 0.241 0.688 -1.022 0.022
H18 0.985 0.222 1.701 0.956 0.284 1.692 -0.048 1.421 0.285 0.043
H19 0.771 -1.319 2.353 0.777 -1.314 2.404 0.422 -1.663 2.705 0.066
H20 0.659 1.295 0.052 0.661 1.286 -0.034 -0.741 -0.222 -0.557 0.024
H21 -0.129 2.910 -1.673 -0.128 2.939 -1.682 0.788 0.287 -0.002 0.005
H22 -3.896 0.900 -1.961 -3.884 0.930 -1.934 0.512 0.623 -0.055 0.012
H23 -3.139 -0.764 -0.328 -3.100 -0.750 -0.269 0.329 0.465 -0.196 0.004

Sum of the work: 1.793 eV. Energy above the relaxed shape: 1.740 eV